## Torsional energies (calculated, isolated molecules, the rest relaxed at each angle, atoms numbered as in the SMILES, hydrogens last, ±0.4 kJ/mol)

### CP(C)[C@@H]1C=COC1

C1-P2-C4-C5 angle (degrees): energy (kJ/mol)
0: 19
15: 20
30: 16
45: 9
60: 3
75: 1
90: 5
105: 13
120: 18
135: 20
150: 16
165: 10
180: 4
195: 2
210: 5
225: 10
240: 13
255: 13
270: 9
285: 3
300: 0
315: 0
330: 5
345: 13

### CC(=O)SCC#N

C1-C2-S4-C5 angle (degrees): energy (kJ/mol)
0: 17
15: 19
30: 23
45: 30
60: 38
75: 43
90: 42
105: 36
120: 28
135: 17
150: 7
165: 1
180: 0
195: 1
210: 7
225: 17
240: 28
255: 36
270: 42
285: 43
300: 38
315: 30
330: 23
345: 19

### C[S@@](=O)c1cncs1

C1-S2-C4-C5 angle (degrees): energy (kJ/mol)
0: 9
15: 8
30: 7
45: 6
60: 4
75: 3
90: 1
105: 0
120: 0
135: 1
150: 3
165: 6
180: 9
195: 9
210: 6
225: 3
240: 2
255: 2
270: 4
285: 6
300: 8
315: 9
330: 10
345: 9

### CC#C[C@@H]1C[C@@H]1CF

C5-C6-C7-F8 angle (degrees): energy (kJ/mol)
0: 8
15: 9
30: 8
45: 6
60: 2
75: 0
90: 0
105: 3
120: 8
135: 12
150: 13
165: 9
180: 4
195: 0
210: 0
225: 4
240: 12
255: 23
270: 29
285: 28
300: 22
315: 16
330: 11
345: 9